Deprotonation enthalpies of CC(C)C1CCCC(C(C)C)N1, computed (isolated molecules, 298.15 K, from a machine-learned potential, ±2 kJ/mol):

ion formed	atom	deprotonation enthalpy (kJ/mol)
CC(C)C1CCCC(C(C)C)[N-]1	N	1601